# Torsional profiles of Sc1ncccn1 (computed, isolated molecules, the rest relaxed at each angle, atoms numbered as in the SMILES, hydrogens last, machine-learned potential, ±0.4 kJ/mol)

| H8-S1-C2-N3 angle (degrees) | energy (kJ/mol) |
| --- | --- |
| 0 | 0 |
| 60 | 22 |
| 120 | 23 |
| 180 | 0 |
| 240 | 23 |
| 300 | 22 |